# Bond dissociation enthalpy by substituent, calculated (isolated molecules, 298.15 K, machine-learned potential, ±0.02 eV)

substituent,molecule,product,bond dissociation enthalpy (eV)
carbamoyl,COCNC(=O)NCC(N)=O,COCN[C]=O + [NH]CC(N)=O,4.077
methyl,CCNC(=O)NCOC,CC[NH] + COCN[C]=O,4.119
vinyl,C=CCNC(=O)NCOC,C=CC[NH] + COCN[C]=O,4.120
phenyl,COCNC(=O)NCc1ccccc1,COCN[C]=O + [NH]Cc1ccccc1,4.124
aminomethyl,COCNC(=O)NCCN,COCN[C]=O + [NH]CCN,4.131
methoxy,COCNC(=O)NCOC,COC[NH] + COCN[C]=O,4.143
trifluoromethyl,COCNC(=O)NCC(F)(F)F,COCN[C]=O + [NH]CC(F)(F)F,4.170
methylsulfonyl,COCNC(=O)NCS(C)(=O)=O,COCN[C]=O + CS(=O)(=O)C[NH],4.232

substituent,molecule,product,bond dissociation enthalpy (eV)
vinyl,C=CCNC(=O)c1cccc(Cl)c1,[CH2]C=C + [NH]C(=O)c1cccc(Cl)c1,3.464
cyano,N#CCNC(=O)c1cccc(Cl)c1,[CH2]C#N + [NH]C(=O)c1cccc(Cl)c1,3.624
methylthio,CSCNC(=O)c1cccc(Cl)c1,[CH2]SC + [NH]C(=O)c1cccc(Cl)c1,3.817
acetyl,CC(=O)CNC(=O)c1cccc(Cl)c1,[CH2]C(C)=O + [NH]C(=O)c1cccc(Cl)c1,3.936
cyclopropyl,O=C(NCC1CC1)c1cccc(Cl)c1,[NH]C(=O)c1cccc(Cl)c1 + [CH2]C1CC1,4.010
isopropyl,CC(C)CNC(=O)c1cccc(Cl)c1,[CH2]C(C)C + [NH]C(=O)c1cccc(Cl)c1,4.151
benzyl,O=C(NCCc1ccccc1)c1cccc(Cl)c1,[NH]C(=O)c1cccc(Cl)c1 + [CH2]Cc1ccccc1,4.222
aminomethyl,NCCNC(=O)c1cccc(Cl)c1,[CH2]CN + [NH]C(=O)c1cccc(Cl)c1,4.223

substituent,molecule,product,bond dissociation enthalpy (eV)
acetoxy,CC(=O)NCC(=O)OCOC(C)=O,CC(=O)NC[C]=O + CC(=O)OC[O],4.201
hydroxymethyl,CC(=O)NCC(=O)OCCO,CC(=O)NC[C]=O + [O]CCO,4.394
vinyl,C=CCOC(=O)CNC(C)=O,C=CC[O] + CC(=O)NC[C]=O,4.412
isopropyl,CC(=O)NCC(=O)OCC(C)C,CC(=O)NC[C]=O + CC(C)C[O],4.414
aminomethyl,CC(=O)NCC(=O)OCCN,CC(=O)NC[C]=O + NCC[O],4.416
methyl,CCOC(=O)CNC(C)=O,CC[O] + CC(=O)NC[C]=O,4.424
carboxy,CC(=O)NCC(=O)OCC(=O)O,CC(=O)NC[C]=O + [O]CC(=O)O,4.440
2-thienyl,CC(=O)NCC(=O)OCc1cccs1,CC(=O)NC[C]=O + [O]Cc1cccs1,4.454